Electron affinities of radicals, computed (gas phase, 298.15 K, machine-learned potential, ±0.019 eV)

radical	anion	electron affinity (eV)
O=C[CH]OCCO	O=C[CH-]OCCO	2.113